Computed electron affinities of radicals (isolated molecules, 298.15 K, ±0.02 eV):

radical: anion, electron affinity (eV)
- COCCC(C)C[NH]: COCCC(C)C[NH-], 0.864
- COC(C)CCC[O]: COC(C)CCC[O-], 2.009